Dissociation curves, calculated (isolated molecules, molecules kept rigid in the shapes that they have in contact, zero with the same shapes far apart, ±0.004 eV)

**C[SiH2]P(C)C and COC, P···C**

{"distance_angstrom": 3.54, "energy_ev": -0.096}
{"distance_angstrom": 3.74, "energy_ev": -0.161}
{"distance_angstrom": 3.94, "energy_ev": -0.176}
{"distance_angstrom": 4.14, "energy_ev": -0.168}
{"distance_angstrom": 4.34, "energy_ev": -0.149}
{"distance_angstrom": 4.64, "energy_ev": -0.118}
{"distance_angstrom": 4.94, "energy_ev": -0.089}
{"distance_angstrom": 5.44, "energy_ev": -0.055}
{"distance_angstrom": 5.94, "energy_ev": -0.034}
{"distance_angstrom": 6.94, "energy_ev": -0.014}
{"distance_angstrom": 7.94, "energy_ev": -0.007}
{"distance_angstrom": 9.94, "energy_ev": -0.002}

**CCO and Cl, O···Cl**

{"distance_angstrom": 2.70, "energy_ev": -0.091}
{"distance_angstrom": 2.90, "energy_ev": -0.262}
{"distance_angstrom": 3.10, "energy_ev": -0.299}
{"distance_angstrom": 3.30, "energy_ev": -0.279}
{"distance_angstrom": 3.50, "energy_ev": -0.241}
{"distance_angstrom": 3.80, "energy_ev": -0.180}
{"distance_angstrom": 4.10, "energy_ev": -0.131}
{"distance_angstrom": 4.60, "energy_ev": -0.078}
{"distance_angstrom": 5.10, "energy_ev": -0.049}
{"distance_angstrom": 6.10, "energy_ev": -0.022}
{"distance_angstrom": 7.10, "energy_ev": -0.011}
{"distance_angstrom": 9.10, "energy_ev": -0.004}

**NC(=O)NS and CCO, H···O**

{"distance_angstrom": 1.48, "energy_ev": -0.103}
{"distance_angstrom": 1.68, "energy_ev": -0.324}
{"distance_angstrom": 1.88, "energy_ev": -0.371}
{"distance_angstrom": 2.08, "energy_ev": -0.346}
{"distance_angstrom": 2.28, "energy_ev": -0.297}
{"distance_angstrom": 2.58, "energy_ev": -0.221}
{"distance_angstrom": 2.88, "energy_ev": -0.160}
{"distance_angstrom": 3.38, "energy_ev": -0.093}
{"distance_angstrom": 3.88, "energy_ev": -0.055}
{"distance_angstrom": 4.88, "energy_ev": -0.022}
{"distance_angstrom": 5.88, "energy_ev": -0.010}
{"distance_angstrom": 7.88, "energy_ev": -0.003}

**Br and [SiH4], Br···Si**

{"distance_angstrom": 3.56, "energy_ev": -0.017}
{"distance_angstrom": 3.76, "energy_ev": -0.040}
{"distance_angstrom": 3.96, "energy_ev": -0.045}
{"distance_angstrom": 4.16, "energy_ev": -0.042}
{"distance_angstrom": 4.36, "energy_ev": -0.036}
{"distance_angstrom": 4.66, "energy_ev": -0.027}
{"distance_angstrom": 4.96, "energy_ev": -0.019}
{"distance_angstrom": 5.46, "energy_ev": -0.010}
{"distance_angstrom": 5.96, "energy_ev": -0.006}
{"distance_angstrom": 6.96, "energy_ev": -0.002}
{"distance_angstrom": 7.96, "energy_ev": -0.001}
{"distance_angstrom": 9.96, "energy_ev": 0.000}

**C=O and c1ccc2ccccc2c1, C···C**

{"distance_angstrom": 2.77, "energy_ev": -0.086}
{"distance_angstrom": 2.97, "energy_ev": -0.157}
{"distance_angstrom": 3.17, "energy_ev": -0.173}
{"distance_angstrom": 3.37, "energy_ev": -0.164}
{"distance_angstrom": 3.57, "energy_ev": -0.145}
{"distance_angstrom": 3.87, "energy_ev": -0.114}
{"distance_angstrom": 4.17, "energy_ev": -0.087}
{"distance_angstrom": 4.67, "energy_ev": -0.056}
{"distance_angstrom": 5.17, "energy_ev": -0.037}
{"distance_angstrom": 6.17, "energy_ev": -0.018}
{"distance_angstrom": 7.17, "energy_ev": -0.010}
{"distance_angstrom": 9.17, "energy_ev": -0.004}

**NC(=O)/C=C/S and CCO, O···H**

{"distance_angstrom": 1.46, "energy_ev": -0.200}
{"distance_angstrom": 1.66, "energy_ev": -0.437}
{"distance_angstrom": 1.86, "energy_ev": -0.489}
{"distance_angstrom": 2.06, "energy_ev": -0.460}
{"distance_angstrom": 2.26, "energy_ev": -0.401}
{"distance_angstrom": 2.56, "energy_ev": -0.305}
{"distance_angstrom": 2.86, "energy_ev": -0.223}
{"distance_angstrom": 3.36, "energy_ev": -0.131}
{"distance_angstrom": 3.86, "energy_ev": -0.079}
{"distance_angstrom": 4.86, "energy_ev": -0.033}
{"distance_angstrom": 5.86, "energy_ev": -0.016}
{"distance_angstrom": 7.86, "energy_ev": -0.006}